Calculated enthalpies of isomers of C16H14N4OS (isolated molecules, 298.15 K, ±0.9 kcal/mol):

isomer: ΔH relative to the lowest isomer listed (kcal/mol)
O=C(N[C@@H]1CCc2ncsc2C1)c1cccc2ccnnc12: 0.0
c1cc(/N=N/c2cc3c(s2)OCCCC3)c2cncnc2c1: 37.6